## Isomers, calculated (isolated molecules, 298.15 K)

### C16H26N5O2P (±1.4 kJ/mol)

{"isomer": "C[C@H](c1ccnc(C[C@@H](CO)[P@](C)CCN)n1)[C@H](O)c1cn[nH]c1", "relative_enthalpy_kj_per_mol": 1}
{"isomer": "C[C@H](c1ccnc(C[C@@H](CO)[P@](C)CCN)n1)[C@@H](O)c1cn[nH]c1", "relative_enthalpy_kj_per_mol": 3}
{"isomer": "C[C@H](c1ccnc(C[C@H](CO)[P@@](C)CCN)n1)[C@H](O)c1cn[nH]c1", "relative_enthalpy_kj_per_mol": 0}
{"isomer": "C[C@H](c1ccnc(C[C@H](CO)[P@](C)CCN)n1)[C@@H](O)c1cn[nH]c1", "relative_enthalpy_kj_per_mol": 11}

### C11H15NO (±1 kJ/mol)

{"isomer": "C=C[C@H](CC#N)C[C@@H](C=C)[C@H]1CO1", "relative_enthalpy_kj_per_mol": 5}
{"isomer": "C=C[C@H](CC#N)C[C@@H](C=C)[C@@H]1CO1", "relative_enthalpy_kj_per_mol": 0}
{"isomer": "C=C[C@H](CC#N)C[C@H](C=C)[C@H]1CO1", "relative_enthalpy_kj_per_mol": 1}
{"isomer": "C=C[C@H](CC#N)C[C@H](C=C)[C@@H]1CO1", "relative_enthalpy_kj_per_mol": 0}

### C14H14O2S (±3 kJ/mol)

{"isomer": "COc1ccc(CO/C=C\\c2cccs2)cc1", "relative_enthalpy_kj_per_mol": 0}
{"isomer": "C(#C[C@H]1CCO[C@@H]2OCS[C@@H]21)c1ccccc1", "relative_enthalpy_kj_per_mol": 57}

### C8H11NO (±1.9 kJ/mol)

{"isomer": "C#CCC(=O)NCCC=C", "relative_enthalpy_kj_per_mol": 127}
{"isomer": "COCNc1ccccc1", "relative_enthalpy_kj_per_mol": 0}
{"isomer": "C=CC/N=C/C=C/C(C)=O", "relative_enthalpy_kj_per_mol": 106}

### C16H22N4O3S (±1.4 kJ/mol)

{"isomer": "CO[C@H]1CCC[C@H]1S(=O)(=O)N[C@@H](Cc1ccccc1)n1cnnc1", "relative_enthalpy_kj_per_mol": 7}
{"isomer": "CO[C@H]1CCC[C@@H]1S(=O)(=O)N[C@@H](Cc1ccccc1)n1cnnc1", "relative_enthalpy_kj_per_mol": 6}
{"isomer": "CO[C@H]1CCC[C@H]1S(=O)(=O)N[C@H](Cc1ccccc1)n1cnnc1", "relative_enthalpy_kj_per_mol": 17}
{"isomer": "CO[C@H]1CCC[C@@H]1S(=O)(=O)N[C@H](Cc1ccccc1)n1cnnc1", "relative_enthalpy_kj_per_mol": 0}

### C13H14N2OS (±3 kJ/mol)

{"isomer": "CSc1cc2ccc(NC(C)=O)c(C)c2cn1", "relative_enthalpy_kj_per_mol": 0}
{"isomer": "O=C(CCC1CNC1)c1cnc2cscc2c1", "relative_enthalpy_kj_per_mol": 216}
{"isomer": "c1cc(OC2CCSCC2)c2cnncc2c1", "relative_enthalpy_kj_per_mol": 167}

### C13H13FO2 (±1.1 kJ/mol)

{"isomer": "C=C(CO/C=C\\c1ccc(F)cc1)C(C)=O", "relative_enthalpy_kj_per_mol": 0}
{"isomer": "C=C(CO/C=C/c1ccc(F)cc1)C(C)=O", "relative_enthalpy_kj_per_mol": 2}

### C10H12O2 (±0.9 kJ/mol)

{"isomer": "COc1ccc(/C=C/CO)cc1", "relative_enthalpy_kj_per_mol": 0}
{"isomer": "COc1ccc(/C=C\\CO)cc1", "relative_enthalpy_kj_per_mol": 10}